## Electron affinities of radicals (computed, gas phase, 298.15 K, ±0.02 eV)

{"radical": "[C]#CC=CC(CF)OC=C", "anion": "[C-]#CC=CC(CF)OC=C", "electron_affinity_ev": 3.531}
{"radical": "[C]#CC=CC(OC=C)SC", "anion": "[C-]#CC=CC(OC=C)SC", "electron_affinity_ev": 3.434}
{"radical": "[C]#CC=CC(OC=C)c1ccncc1", "anion": "[C-]#CC=CC(OC=C)c1ccncc1", "electron_affinity_ev": 3.621}
{"radical": "[C]#CC=CCOC=C", "anion": "[C-]#CC=CCOC=C", "electron_affinity_ev": 3.342}
{"radical": "[C]#CCC(C=CN)OC=C", "anion": "[C-]#CCC(C=CN)OC=C", "electron_affinity_ev": 3.037}
{"radical": "C#CCC(C=C[NH])OC=C", "anion": "C#CCC(C=C[NH-])OC=C", "electron_affinity_ev": 1.799}
{"radical": "[C]#CCC(C=CNC(C)=O)OC=C", "anion": "[C-]#CCC(C=CNC(C)=O)OC=C", "electron_affinity_ev": 3.245}
{"radical": "C#CCC(C=C[N]C(C)=O)OC=C", "anion": "C#CCC(C=C[N-]C(C)=O)OC=C", "electron_affinity_ev": 2.756}
{"radical": "C#CCC(C=CNC([CH2])=O)OC=C", "anion": "C#CCC(C=CNC([CH2-])=O)OC=C", "electron_affinity_ev": 2.108}
{"radical": "[C]#CCC(C=COc1ccccc1)OC=C", "anion": "[C-]#CCC(C=COc1ccccc1)OC=C", "electron_affinity_ev": 3.290}
{"radical": "[C]#CCC=CC(OC=C)Oc1ccccc1", "anion": "[C-]#CCC=CC(OC=C)Oc1ccccc1", "electron_affinity_ev": 3.293}
{"radical": "[C]#CCC=CC(OC=C)c1ccc(N)cc1", "anion": "[C-]#CCC=CC(OC=C)c1ccc(N)cc1", "electron_affinity_ev": 3.183}
{"radical": "C#CCC=CC(OC=C)c1ccc([NH])cc1", "anion": "C#CCC=CC(OC=C)c1ccc([NH-])cc1", "electron_affinity_ev": 1.857}
{"radical": "C=CC=C[C](C=O)OC=C", "anion": "C=CC=C[C-](C=O)OC=C", "electron_affinity_ev": 2.148}
{"radical": "C=CC=C[C](OC=C)S(C)=O", "anion": "C=CC=C[C-](OC=C)S(C)=O", "electron_affinity_ev": 1.861}
{"radical": "[CH2]S(=O)C(C=CC=C)OC=C", "anion": "C=CC=CC(OC=C)S([CH2-])=O", "electron_affinity_ev": 1.985}